**Computed reaction enthalpies from bond strengths (isolated molecules, 298.15 K, bond dissociation enthalpies in kcal/mol, ±0.5 kcal/mol)**

Cc1nccc(C2CC2)n1 + Cl → Cc1ncc(Cl)c(C2CC2)n1 + [H][H]: ΔH 16.4 kcal/mol
  broken: C-H in Cc1nccc(C2CC2)n1 114.4, Cl-H in Cl 103.0
  formed: C-Cl in Cc1ncc(Cl)c(C2CC2)n1 96.9, H-H in [H][H] 104.1